Calculated reaction enthalpies from bond strengths (gas phase, 298.15 K, bond dissociation enthalpies in kcal/mol, from a machine-learned potential, ±0.4 kcal/mol)

FC1COC(Cl)C1 + hydrogen ([H][H]) → hydrogen chloride (Cl) + FC1CCOC1
Broken: Cl-C in FC1COC(Cl)C1 83.2, H-H in hydrogen ([H][H]) 104.1
Formed: Cl-H in hydrogen chloride (Cl) 103.0, C-H in FC1CCOC1 94.6
ΔH = 187.3 - 197.6 = -10.3 kcal/mol

FC1COC(F)C1 + hydrogen bromide (Br) → FC1COC(Br)C1 + hydrogen fluoride (F)
Broken: C-F in FC1COC(F)C1 117.4, Br-H in hydrogen bromide (Br) 87.2
Formed: C-Br in FC1COC(Br)C1 68.9, F-H in hydrogen fluoride (F) 136.3
ΔH = 204.6 - 205.2 = -0.6 kcal/mol